Computed heats of reaction (isolated molecules, 298.15 K, ±0.03 to 0.06 eV)

reaction	type	reaction enthalpy (eV)
CC(=O)C=C(O)c1cccs1 + hydrogen chloride, Cl -> CC(=O)CC(O)(Cl)c1cccs1	addition of hydrogen chloride to the C=C bond	-0.016
CC(=O)C=C(O)c1cccs1 + hydrogen chloride, Cl -> CC(=O)C(Cl)C(O)c1cccs1	addition of hydrogen chloride to the C=C bond	0.283
CC(=O)C=C(O)c1cccs1 + chlorine, ClCl -> O=C(C=C(O)c1cccs1)CCl + hydrogen chloride, Cl	chlorination of a saturated carbon	-1.099
CC(=O)C=C(O)c1cccs1 + methanol, CO -> COC(C)(O)C=C(O)c1cccs1	addition of methanol to the carbonyl group	0.101
CC(=O)C=C(O)c1cccs1 + 1,3-butadiene, C=CC=C -> CC(=O)C1CC=CCC1(O)c1cccs1	Diels-Alder reaction with 1,3-butadiene	-1.073
CC(=O)C=C(O)c1cccs1 + hydrogen bromide, Br -> CC(=O)C(Br)C(O)c1cccs1	addition of hydrogen bromide to the C=C bond	0.166
CC(=O)C=C(O)c1cccs1 + hydrogen, [H][H] -> CC(=O)CC(O)c1cccs1	hydrogenation of the C=C bond	-0.480
CC(=O)C=C(O)c1cccs1 + chlorine, ClCl -> CC(=O)C=C(O)c1cc(Cl)cs1 + hydrogen chloride, Cl	chlorination of the aromatic ring	-1.172
CC(=O)c1cc(C(=O)N(C(=O)O)C(C)(C)C)ccc1S(C)(=O)=O + water, O -> CC(=O)c1cc(C(=O)O)ccc1S(C)(=O)=O + CC(C)(C)NC(=O)O	hydrolysis of the C(=O)-N bond	-0.563
CC(=O)c1cc(C(=O)N(C(=O)O)C(C)(C)C)ccc1S(C)(=O)=O + chlorine, ClCl -> CC(=O)c1cc(C(=O)N(C(=O)O)C(C)(C)C)c(Cl)cc1S(C)(=O)=O + hydrogen chloride, Cl	chlorination of the aromatic ring	-1.053
CC(=O)c1cc(C(=O)N(C(=O)O)C(C)(C)C)ccc1S(C)(=O)=O + nitric acid, O[N+](=O)[O-] -> CC(=O)c1cc(C(=O)N(C(=O)O)C(C)(C)C)c([N+](=O)[O-])cc1S(C)(=O)=O + water, O	nitration of the aromatic ring with nitric acid	-0.992
CC(=O)c1cc(C(=O)N(C(=O)O)C(C)(C)C)ccc1S(C)(=O)=O + methane, C -> ethane, CC + CC(=O)c1cc(C(=O)N(C(=O)O)C(C)C)ccc1S(C)(=O)=O	exchange of groups with methane	0.064
CC(=O)c1cc(C(=O)N(C(=O)O)C(C)(C)C)ccc1S(C)(=O)=O + methylamine, CN -> CNC(=O)N(C(=O)c1ccc(S(C)(=O)=O)c(C(C)=O)c1)C(C)(C)C + water, O	condensation of the acid with methylamine	-0.209
CC(=O)c1cc(C(=O)N(C(=O)O)C(C)(C)C)ccc1S(C)(=O)=O + hydrogen cyanide, C#N -> CC(O)(C#N)c1cc(C(=O)N(C(=O)O)C(C)(C)C)ccc1S(C)(=O)=O	addition of hydrogen cyanide to the carbonyl group	-0.318
CC(=O)c1cc(C(=O)N(C(=O)O)C(C)(C)C)ccc1S(C)(=O)=O + hydroxylamine, NO -> CC(=NO)c1cc(C(=O)N(C(=O)O)C(C)(C)C)ccc1S(C)(=O)=O + water, O	oxime formation	-0.478
CC(=O)c1cc(C(=O)N(C(=O)O)C(C)(C)C)ccc1S(C)(=O)=O + chlorine, ClCl -> CC(=O)c1cc(C(=O)N(C(=O)O)C(C)(C)C)cc(Cl)c1S(C)(=O)=O + hydrogen chloride, Cl	chlorination of the aromatic ring	-0.950
C#CCc1cccnc1NC(C)=O + chlorine, ClCl -> C#CC(Cl)c1cccnc1NC(C)=O + hydrogen chloride, Cl	chlorination of a saturated carbon	-1.072
C#CCc1cccnc1NC(C)=O + methane, C -> C#CCc1cccnc1NC=O + ethane, CC	exchange of groups with methane	0.348
C#CCc1cccnc1NC(C)=O + chlorine, ClCl -> C#CCc1c(Cl)ccnc1NC(C)=O + hydrogen chloride, Cl	chlorination of the aromatic ring	-1.194
C#CCc1cccnc1NC(C)=O + water, O -> C#CCc1cccnc1N + acetic acid, CC(=O)O	hydrolysis of the C(=O)-N bond	-0.083
C#CCc1cccnc1NC(C)=O + hydrogen, [H][H] -> C=CCc1cccnc1NC(C)=O	hydrogenation of the C#C bond to C=C	-1.755
C#CCc1cccnc1NC(C)=O + chlorine, ClCl -> C#CCc1cc(Cl)cnc1NC(C)=O + hydrogen chloride, Cl	chlorination of the aromatic ring	-1.222
C#CCc1cccnc1NC(C)=O + chlorine, ClCl -> C#CCc1cccnc1NC(=O)CCl + hydrogen chloride, Cl	chlorination of a saturated carbon	-1.129
CNC(=O)c1ccccc1 + nitric acid, O[N+](=O)[O-] -> CNC(=O)c1ccccc1[N+](=O)[O-] + water, O	nitration of the aromatic ring with nitric acid	-1.072
CNC(=O)c1ccccc1 + water, O -> methylamine, CN + benzoic acid, O=C(O)c1ccccc1	hydrolysis of the C(=O)-N bond	0.240
CNC(=O)c1ccccc1 + chlorine, ClCl -> CNC(=O)c1ccc(Cl)cc1 + hydrogen chloride, Cl	chlorination of the aromatic ring	-1.270
CNC(=O)c1ccccc1 + methane, C -> CNC=O + toluene, Cc1ccccc1	exchange of groups with methane	0.362
CNC(=O)c1ccccc1 + nitric acid, O[N+](=O)[O-] -> CNC(=O)c1cccc([N+](=O)[O-])c1 + water, O	nitration of the aromatic ring with nitric acid	-1.309
CNC(=O)c1ccccc1 + chlorine, ClCl -> O=C(NCCl)c1ccccc1 + hydrogen chloride, Cl	chlorination of a saturated carbon	-1.277
CNC(=O)c1ccccc1 + chlorine, ClCl -> CNC(=O)c1ccccc1Cl + hydrogen chloride, Cl	chlorination of the aromatic ring	-1.177